**Binding of pairs of molecules, calculated (isolated molecules, best geometry found, against the relaxed molecules far apart, from a machine-learned potential, ±0.004 eV)**

pair                                             binding energy (eV)
FC/C=C/Cl with fluoroform (FC(F)F)               0.135
NC(Cl)Cl with ethylene (C=C)                     0.143
NC[C@@H]1N[C@@H]1Cl with methanethiol (CS)       0.163
indole (c1ccc2[nH]ccc2c1) with chlorine (ClCl)   0.172
C=C[C@@H](C)Cl with hydrogen cyanide (C#N)       0.179
O[C@@H]([SiH3])CCl with toluene (Cc1ccccc1)      0.181
hydrogen cyanide (C#N) with toluene (Cc1ccccc1)  0.220
OC/C(O)=N/O with pyrrole (c1cc[nH]c1)            0.259
O=C=C/C=C/Br with c1cnc[nH]1                     0.261
CCCC(C)=O with pyrrole (c1cc[nH]c1)              0.300
O[C@@H](S)CBr with 2-pyridone (O=c1cccc[nH]1)    0.577
ammonium ([NH4+]) with acetamide (CC(N)=O)       1.447